# Calculated enthalpies of isomers of C8H14O3 (gas phase, 298.15 K, from a machine-learned potential, ±0.2 kcal/mol)

| isomer | relative enthalpy (kcal/mol) |
| --- | --- |
| C=C(C)C[C@H](O)[C@H](O)[C@H]1CO1 | 0.0 |
| C=C(C)C[C@H](O)[C@@H](O)[C@@H]1CO1 | 0.6 |
| C=C(C)C[C@H](O)[C@H](O)[C@@H]1CO1 | 0.9 |
| C=C(C)C[C@H](O)[C@@H](O)[C@H]1CO1 | 1.3 |